## Computed proton affinities (gas phase, 298.15 K, ±3 kJ/mol)

### CC(C)(C)CC=Cc1cccc(S(C)(=O)=O)c1

ion formed	atom	proton affinity (kJ/mol)
CC(C)(C)CC=Cc1cccc(S(C)(=O)=[OH+])c1	O	838.6

### CC(C)(C)c1cccc(C=CCC#N)c1

ion formed	atom	proton affinity (kJ/mol)
CC(C)(C)c1cccc(C=CCC#[NH+])c1	N	805.9

### CC(C)(C)c1cccc(C=CCC(N)=O)c1

ion formed	atom	proton affinity (kJ/mol)
CC(C)(C)c1cccc(C=CCC(N)=[OH+])c1	O	907.0

### CC(C)(C)c1cccc(C=CCCN)c1

ion formed	atom	proton affinity (kJ/mol)
CC(C)(C)c1cccc(C=CCC[NH3+])c1	N	950.1